## Electron affinities of radicals, calculated (isolated molecules, 298.15 K, ±0.02 eV)

| radical | anion | electron affinity (eV) |
| --- | --- | --- |
| [CH2]S(=O)(=O)COC(=O)C(O)CO | [CH2-]S(=O)(=O)COC(=O)C(O)CO | 2.996 |
| CS(=O)(=O)[CH]OC(=O)C(O)CO | CS(=O)(=O)[CH-]OC(=O)C(O)CO | 2.619 |
| CS(=O)(=O)COC(=O)[C](O)CO | CS(=O)(=O)COC(=O)[C-](O)CO | 2.256 |
| CS(=O)(=O)COC(=O)C([O])CO | CS(=O)(=O)COC(=O)C([O-])CO | 3.404 |
| CS(=O)(=O)COC(=O)C(O)C[O] | CS(=O)(=O)COC(=O)C(O)C[O-] | 3.270 |
| [CH2]S(=O)(=O)COC(=O)C(O)Cc1ccccc1 | [CH2-]S(=O)(=O)COC(=O)C(O)Cc1ccccc1 | 2.734 |
| CS(=O)(=O)[CH]OC(=O)C(O)Cc1ccccc1 | CS(=O)(=O)[CH-]OC(=O)C(O)Cc1ccccc1 | 2.572 |
| CS(=O)(=O)COC(=O)[C](O)Cc1ccccc1 | CS(=O)(=O)COC(=O)[C-](O)Cc1ccccc1 | 2.086 |
| CS(=O)(=O)COC(=O)C([O])Cc1ccccc1 | CS(=O)(=O)COC(=O)C([O-])Cc1ccccc1 | 2.977 |
| [CH2]S(=O)(=O)COC(=O)C(O)F | [CH2-]S(=O)(=O)COC(=O)C(O)F | 2.825 |
| CS(=O)(=O)[CH]OC(=O)C(O)F | CS(=O)(=O)[CH-]OC(=O)C(O)F | 2.683 |
| CS(=O)(=O)COC(=O)[C](O)F | CS(=O)(=O)COC(=O)[C-](O)F | 2.057 |
| CS(=O)(=O)COC(=O)C([O])F | CS(=O)(=O)COC(=O)C([O-])F | 3.867 |